## Reaction energies (computed, isolated molecules, 298.15 K, from a machine-learned potential, ±3 kJ/mol)

reaction	ΔH (kJ/mol)	ΔG (kJ/mol)
FC(F)(F)c1cn[nH]c1 + ClCl -> FC(F)(F)c1cn[nH]c1Cl + Cl	-104	-101